**Reaction enthalpies from bond strengths, calculated (gas phase, 298.15 K, bond dissociation enthalpies in kcal/mol, machine-learned potential, ±0.5 kcal/mol)**

CCc1ccnc(O)n1 + CCl (chloromethane) → CO (methanol) + CCc1ccnc(Cl)n1; broken O-C in CCc1ccnc(O)n1 117.8, C-Cl in CCl (chloromethane) 83.6; formed O-C in CO (methanol) 91.8, C-Cl in CCc1ccnc(Cl)n1 93.4; ΔH 201.4 - 185.2 = 16.2 kcal/mol

CCc1nccc(F)n1 + ClCl (chlorine) → Fc1ccnc(Cl)n1 + CCCl (chloroethane); broken C-C in CCc1nccc(F)n1 102.8, Cl-Cl in ClCl (chlorine) 57.8; formed C-Cl in Fc1ccnc(Cl)n1 93.4, C-Cl in CCCl (chloroethane) 84.7; ΔH 160.6 - 178.1 = -17.5 kcal/mol

COc1ccnc(O)n1 + N (ammonia) → COc1ccnc(N)n1 + O (water); broken C-O in COc1ccnc(O)n1 118.3, N-H in N (ammonia) 107.2; formed C-N in COc1ccnc(N)n1 110.9, O-H in O (water) 118.6; ΔH 225.5 - 229.5 = -4.0 kcal/mol